Electron affinities of radicals (computed, isolated molecules, 298.15 K, machine-learned potential, ±0.5 kcal/mol)

radical                    anion                       electron affinity (kcal/mol)
N[N]C(O)c1cnns1            N[N-]C(O)c1cnns1            31.2
CC(C)([CH]C(=O)O)c1ccccc1  CC(C)([CH-]C(=O)O)c1ccccc1  44.7
CS(=O)(=O)CC(=O)[CH]S      CS(=O)(=O)CC(=O)[CH-]S      55.5
[CH2]S(=O)(=O)CC(=O)CS     [CH2-]S(=O)(=O)CC(=O)CS     62.5
CS(=O)(=O)CC(=O)C[S]       CS(=O)(=O)CC(=O)C[S-]       67.7
NNC([O])c1cnns1            NNC([O-])c1cnns1            76.7
CS(=O)(=O)[CH]C(=O)CS      CS(=O)(=O)[CH-]C(=O)CS      80.2
CC(C)(CC([O])=O)c1ccccc1   CC(C)(CC(=O)[O-])c1ccccc1   80.5